Computed conformers (isolated molecules, atoms numbered as in the SMILES, hydrogens last, ±0.4 kJ/mol)

**C1C[C@@]23CCSC[C@H]2COC[C@@H]3N1**

| conformer | shape | relative energy (kJ/mol) |
| --- | --- | --- |
| 1 | differs in other angles | 0.00 |
| 2 | differs in other angles | 3.73 |

**C[C@@]12CCCC[C@@H]1C[C@H](CCO)CCO2**

| conformer | shape | relative energy (kJ/mol) |
| --- | --- | --- |
| 1 | C8-C9-C10-C11 179°; C9-C10-C11-O12 -56°; C10-C11-O12-H35 -177°; C1 on C2 axial; O15 on C2 equatorial; C8 on C7 axial | 0.00 |
| 2 | C8-C9-C10-C11 178°; C9-C10-C11-O12 -55°; C10-C11-O12-H35 -61°; C1 on C2 axial; O15 on C2 equatorial; C8 on C7 axial | 0.82 |
| 3 | C8-C9-C10-C11 64°; C9-C10-C11-O12 57°; C10-C11-O12-H35 177°; C1 on C2 axial; O15 on C2 equatorial; C8 on C7 axial | 1.08 |
| 4 | C8-C9-C10-C11 176°; C9-C10-C11-O12 -172°; C10-C11-O12-H35 -176°; C1 on C2 axial; O15 on C2 equatorial; C8 on C7 axial | 3.00 |
| 5 | C8-C9-C10-C11 69°; C9-C10-C11-O12 177°; C10-C11-O12-H35 -57°; C1 on C2 axial; O15 on C2 equatorial; C8 on C7 axial | 3.79 |